Calculated conformers (isolated molecules, atoms numbered as in the SMILES, hydrogens last, ±0.1 kcal/mol)

**O=C(Nc1ncc[nH]1)N[C@@H]1COC[C@H]2CCS[C@@H]21**

conformer,shape,energy above the lowest (kcal/mol)
1,O1-C2-N3-C4 1°; C2-N3-C4-N5 178°; O1-C2-N9-C10 11°; C2-N9-C10-C11 -76°; N9 on C10 axial; C15 on C14 equatorial; S17 on C18 equatorial; hydrogen bond N8-H···O1 2.05 Å,0.00
2,O1-C2-N3-C4 2°; C2-N3-C4-N5 177°; O1-C2-N9-C10 10°; C2-N9-C10-C11 -150°; N9 on C10 axial; C15 on C14 equatorial; S17 on C18 equatorial; hydrogen bond N8-H···O1 2.04 Å,0.39
3,O1-C2-N3-C4 -170°; C2-N3-C4-N5 -5°; O1-C2-N9-C10 12°; C2-N9-C10-C11 -145°; N9 on C10 axial; C15 on C14 equatorial; S17 on C18 equatorial; hydrogen bond N9-H···N5 1.94 Å,1.74
4,O1-C2-N3-C4 -3°; C2-N3-C4-N5 -178°; O1-C2-N9-C10 -168°; C2-N9-C10-C11 -82°; N9 on C10 axial; C15 on C14 equatorial; S17 on C18 equatorial; hydrogen bond N8-H···O1 2.03 Å,3.19
5,O1-C2-N3-C4 1°; C2-N3-C4-N5 178°; O1-C2-N9-C10 12°; C2-N9-C10-C11 -69°; hydrogen bond N8-H···O1 2.05 Å,3.62

**O=C(Nc1ncc[nH]1)Nc1cccc2ccccc12**

conformer,shape,energy above the lowest (kcal/mol)
1,O1-C2-N3-C4 1°; C2-N3-C4-N5 180°; O1-C2-N9-C10 172°; C2-N9-C10-C11 71°; hydrogen bond N8-H···O1 2.04 Å,0.00
2,O1-C2-N3-C4 -4°; C2-N3-C4-N5 -177°; O1-C2-N9-C10 -171°; C2-N9-C10-C11 105°; hydrogen bond N8-H···O1 2.04 Å,0.03
3,O1-C2-N3-C4 -179°; C2-N3-C4-N5 -1°; O1-C2-N9-C10 0°; C2-N9-C10-C11 0°; hydrogen bond N9-H···N5 1.88 Å,0.88
4,O1-C2-N3-C4 1°; C2-N3-C4-N5 -180°; O1-C2-N9-C10 2°; C2-N9-C10-C11 28°; hydrogen bond N8-H···O1 2.05 Å,1.83
5,O1-C2-N3-C4 0°; C2-N3-C4-N5 -178°; O1-C2-N9-C10 -9°; C2-N9-C10-C11 -113°; hydrogen bond N8-H···O1 2.05 Å,2.49

**O=C(Nc1ncc[nH]1)c1cccc(/C=N/O)c1**

conformer,shape,energy above the lowest (kcal/mol)
1,O1-C2-N3-C4 1°; C2-N3-C4-N5 -180°; O1-C2-C9-C10 16°; C12-C13-C14-N15 179°; C14-N15-O16-H26 180°; hydrogen bond N8-H···O1 2.04 Å,0.00
2,O1-C2-N3-C4 -1°; C2-N3-C4-N5 180°; O1-C2-C9-C10 158°; C12-C13-C14-N15 1°; C14-N15-O16-H26 180°; hydrogen bond N8-H···O1 2.05 Å,0.12
3,O1-C2-N3-C4 1°; C2-N3-C4-N5 -179°; O1-C2-C9-C10 19°; C12-C13-C14-N15 -1°; C14-N15-O16-H26 180°; hydrogen bond N8-H···O1 2.05 Å,0.40
4,O1-C2-N3-C4 0°; C2-N3-C4-N5 178°; O1-C2-C9-C10 154°; C12-C13-C14-N15 -179°; C14-N15-O16-H26 -179°; hydrogen bond N8-H···O1 2.05 Å,0.63

**O=C(Nc1ncc[nH]1)c1cccc(/C=N\O)c1**

conformer,shape,energy above the lowest (kcal/mol)
1,O1-C2-N3-C4 2°; C2-N3-C4-N5 180°; O1-C2-C9-C10 17°; C12-C13-C14-N15 175°; C14-N15-O16-H26 -180°; hydrogen bond N8-H···O1 2.04 Å,0.00
2,O1-C2-N3-C4 -1°; C2-N3-C4-N5 179°; O1-C2-C9-C10 160°; C12-C13-C14-N15 2°; C14-N15-O16-H26 180°; hydrogen bond N8-H···O1 2.05 Å,0.48
3,O1-C2-N3-C4 0°; C2-N3-C4-N5 178°; O1-C2-C9-C10 -21°; C12-C13-C14-N15 -2°; C14-N15-O16-H26 -180°; hydrogen bond N8-H···O1 2.05 Å,0.72
4,O1-C2-N3-C4 1°; C2-N3-C4-N5 -179°; O1-C2-C9-C10 -159°; C12-C13-C14-N15 179°; C14-N15-O16-H26 -179°; hydrogen bond N8-H···O1 2.04 Å,0.98

**O=C(Nc1ncc[nH]1)c1cccnc1**

conformer,shape,energy above the lowest (kcal/mol)
1,O1-C2-N3-C4 1°; C2-N3-C4-N5 -179°; O1-C2-C9-C10 19°; hydrogen bond N8-H···O1 2.06 Å,0.00
2,O1-C2-N3-C4 1°; C2-N3-C4-N5 -179°; O1-C2-C9-C10 -156°; hydrogen bond N8-H···O1 2.05 Å,0.57

**O=C(Nc1nccc([N+](=O)[O-])n1)[C@@H]1CCc2ccccc2COC1**

conformer,shape,energy above the lowest (kcal/mol)
1,O1-C2-N3-C4 174°; C2-N3-C4-N5 1°; C7-C8-N9-O10 -2°; O1-C2-C13-C14 101°,0.00
2,O1-C2-N3-C4 -174°; C2-N3-C4-N5 -11°; C7-C8-N9-O10 4°; O1-C2-C13-C14 29°,1.32
3,O1-C2-N3-C4 -174°; C2-N3-C4-N5 -9°; C7-C8-N9-O10 -2°; O1-C2-C13-C14 27°,1.32
4,O1-C2-N3-C4 -176°; C2-N3-C4-N5 8°; C7-C8-N9-O10 2°; O1-C2-C13-C14 18°,2.27